Conformers (calculated, isolated molecules, atoms numbered as in the SMILES, hydrogens last, ±0.1 kcal/mol)

C[S@@](=O)[C@@H](Cc1ccc(Cl)cc1)C(=O)O

conformer: shape | relative energy (kcal/mol)
1: C1-S2-C4-C5 -176°; S2-C4-C5-C6 -62°; C4-C5-C6-C7 100°; S2-C4-C13-O14 139°; C4-C13-O15-H26 10°; hydrogen bond O15-H···O3 1.73 Å | 0.00
2: C1-S2-C4-C5 -177°; S2-C4-C5-C6 -178°; C4-C5-C6-C7 87°; S2-C4-C13-O14 132°; C4-C13-O15-H26 15°; hydrogen bond O15-H···O3 1.75 Å | 1.02
3: C1-S2-C4-C5 -58°; S2-C4-C5-C6 -160°; C4-C5-C6-C7 82°; S2-C4-C13-O14 -94°; C4-C13-O15-H26 -178° | 2.06
4: C1-S2-C4-C5 165°; S2-C4-C5-C6 67°; C4-C5-C6-C7 82°; S2-C4-C13-O14 157°; C4-C13-O15-H26 0°; hydrogen bond O15-H···O3 1.66 Å | 2.12
5: C1-S2-C4-C5 93°; S2-C4-C5-C6 -63°; C4-C5-C6-C7 -73°; S2-C4-C13-O14 -147°; C4-C13-O15-H26 -15°; hydrogen bond O15-H···O3 1.64 Å | 2.85

C[S@@](=O)[C@H](Cc1ccc(Cl)cc1)C(=O)O

1: C1-S2-C4-C5 84°; S2-C4-C5-C6 -51°; C4-C5-C6-C7 -80°; S2-C4-C13-O14 138°; C4-C13-O15-H26 7°; hydrogen bond O15-H···O3 1.73 Å | 0.00
2: C1-S2-C4-C5 71°; S2-C4-C5-C6 148°; C4-C5-C6-C7 92°; S2-C4-C13-O14 132°; C4-C13-O15-H26 14°; hydrogen bond O15-H···O3 1.73 Å | 0.23
3: C1-S2-C4-C5 71°; S2-C4-C5-C6 55°; C4-C5-C6-C7 68°; S2-C4-C13-O14 137°; C4-C13-O15-H26 11°; hydrogen bond O15-H···O3 1.70 Å | 0.81
4: C1-S2-C4-C5 -176°; S2-C4-C5-C6 174°; C4-C5-C6-C7 96°; S2-C4-C13-O14 71°; C4-C13-O15-H26 -179° | 2.38
5: C1-S2-C4-C5 -162°; S2-C4-C5-C6 -65°; C4-C5-C6-C7 89°; S2-C4-C13-O14 -3°; C4-C13-O15-H26 179° | 2.56